Proton affinities, computed (isolated molecules, 298.15 K, ±3 kJ/mol)

**Nc1sccc1C#CC1(C(=O)Nc2nnsc2Cl)CCCCS1**

| ion formed | atom | proton affinity (kJ/mol) |
| --- | --- | --- |
| [NH3+]c1sccc1C#CC1(C(=O)Nc2nnsc2Cl)CCCCS1 | N | 926 |
| Nc1sccc1C#CC1(C(=O)Nc2[nH+]nsc2Cl)CCCCS1 | N | 923 |
| Nc1sccc1C#CC1(C(=[OH+])Nc2nnsc2Cl)CCCCS1 | O | 915 |
| Nc1sccc1C#CC1(C(=O)Nc2nnsc2Cl)CCCC[SH+]1 | S | 868 |
| Nc1sccc1C#CC1(C(=O)Nc2n[nH+]sc2Cl)CCCCS1 | N | 857 |

**CC(=O)Oc1cccc(C(=O)CO)c1**

| ion formed | atom | proton affinity (kJ/mol) |
| --- | --- | --- |
| CC(=O)Oc1cccc(C(=[OH+])CO)c1 | O | 869 |
| CC(=[OH+])Oc1cccc(C(=O)CO)c1 | O | 818 |